Conformers of COC[C@]1(S(=O)(=O)CN(C)C)C[C@@H](B(O)O)N[C@H]1CO, calculated (isolated molecules, atoms numbered as in the SMILES, hydrogens last, ±0.1 kcal/mol)

| conformer | shape | relative energy (kcal/mol) |
| --- | --- | --- |
| 1 | C1-O2-C3-C4 174°; O2-C3-C4-S5 178°; C3-C4-S5-O6 51°; C4-S5-C8-N9 70°; S5-C8-N9-C10 87°; hydrogen bond O16-H···O7 1.96 Å; hydrogen bond O20-H···O6 2.00 Å | 0.00 |
| 2 | C1-O2-C3-C4 -173°; O2-C3-C4-S5 -177°; C3-C4-S5-O6 170°; C4-S5-C8-N9 154°; S5-C8-N9-C10 57°; hydrogen bond O16-H···O6 1.93 Å; hydrogen bond N17-H···O6 2.30 Å | 1.56 |
| 3 | C1-O2-C3-C4 -180°; O2-C3-C4-S5 -69°; C3-C4-S5-O6 -56°; C4-S5-C8-N9 173°; S5-C8-N9-C10 -99°; hydrogen bond O15-H···O7 1.94 Å | 1.68 |
| 4 | C1-O2-C3-C4 179°; O2-C3-C4-S5 177°; C3-C4-S5-O6 -69°; C4-S5-C8-N9 66°; S5-C8-N9-C10 -160° | 3.94 |
| 5 | C1-O2-C3-C4 178°; O2-C3-C4-S5 173°; C3-C4-S5-O6 175°; C4-S5-C8-N9 66°; S5-C8-N9-C10 -153° | 4.14 |